Proton affinities of C=CC(CC(C)=O)OC(=O)CN(C)C (calculated, isolated molecules, 298.15 K, from a machine-learned potential, ±0.6 kcal/mol)

ion formed: atom, proton affinity (kcal/mol)
C=CC(CC(C)=O)OC(=O)C[NH+](C)C: N, 236.9